**Computed reaction enthalpies from bond strengths (gas phase, 298.15 K, bond dissociation enthalpies in kJ/mol, from a machine-learned potential, ±2 kJ/mol)**

COCc1cccnc1C1CC1 + ClCl (chlorine) -> COCCl + Clc1cccnc1C1CC1: ΔH -96.4 kJ/mol
  broken: C-C in COCc1cccnc1C1CC1 412.3, Cl-Cl in ClCl (chlorine) 242.0
  formed: C-Cl in COCCl 349.0, C-Cl in Clc1cccnc1C1CC1 401.7

COC(=O)c1nccc(C(=O)O)n1 + S (hydrogen sulfide) -> COC(=O)c1nc(S)cc(C(=O)O)n1 + [H][H] (hydrogen): ΔH 35.6 kJ/mol
  broken: C-H in COC(=O)c1nccc(C(=O)O)n1 452.3, S-H in S (hydrogen sulfide) 380.5
  formed: C-S in COC(=O)c1nc(S)cc(C(=O)O)n1 361.8, H-H in [H][H] (hydrogen) 435.4